**Computed tautomeric equilibria (isolated molecules, 298.15 K, ±0.6 kcal/mol)**

| tautomer A | tautomer B | ΔH (A to B) (kcal/mol) | ΔG (A to B) (kcal/mol) | B at equilibrium (%) |
| --- | --- | --- | --- | --- |
| O=CC(Cl)NC(=O)c1ccccc1 | OC=C(Cl)N=C(O)c1ccccc1 | 14.7 | 15.4 | <1 |
| O=CC(Cl)NC(=O)c1ccccc1 | O=CC(Cl)N=C(O)c1ccccc1 | 13.2 | 13.2 | <1 |
| O=CC(Cl)NC(=O)c1ccccc1 | O=C(NC(Cl)=CO)c1ccccc1 | 7.1 | 7.8 | <1 |
| O=C(Cc1ccccc1)OO[N+](=O)[O-] | O=[N+]([O-])OOC(O)=Cc1ccccc1 | 18.9 | 18.9 | <1 |
| CCCOC(=O)COC | CCCOC(O)=COC | 26.0 | 26.1 | <1 |